Computed geometry and vibrations (isolated molecules, Å, at the energy minimum):

**S[C@H]1CC[C@H](/C=N\[C@]23CC[C@@H]4CCCC[C@]42NCN3)CS1, C16H27N3S2**

48
S[C@H]1CC[C@H](/C=N\[C@]23CC[C@@H]4CCCC[C@]42NCN3)CS1 C16H27N3S2
S 5.2704 3.8135 -2.5755
C 3.9203 3.4622 -1.4251
C 2.5639 3.3971 -2.1100
C 1.4176 3.1638 -1.1294
C 1.5362 1.8467 -0.3596
C 0.3628 1.7263 0.5799
N -0.4477 0.7680 0.7818
C -0.2696 -0.4919 0.0063
C -0.9533 -0.2049 -1.3275
C -2.4116 0.0098 -0.7959
C -2.5748 -1.2242 0.1113
C -3.6472 -1.5874 1.1156
C -3.5664 -3.1297 1.1696
C -2.1377 -3.7176 1.2544
C -1.0416 -3.0534 0.3816
C -1.1748 -1.5494 0.6683
N -0.6767 -1.4368 2.0580
C 0.7975 -1.3667 1.8012
N 1.0663 -0.9758 0.3625
C 2.8191 1.8056 0.4674
S 4.3139 1.9335 -0.5417
H 5.1296 2.6863 -3.2849
H 3.9453 4.2948 -0.7173
H 2.4051 4.3337 -2.6475
H 2.5902 2.5943 -2.8505
H 1.3787 3.9923 -0.4135
H 0.4721 3.1818 -1.6763
H 1.5601 1.0090 -1.0529
H 0.1851 2.6217 1.1821
H -0.5608 0.6617 -1.8560
H -0.9229 -1.0710 -1.9924
H -2.4875 0.9623 -0.2797
H -3.1401 -0.0070 -1.6064
H -2.7017 -1.9939 -0.6575
H -3.4521 -1.1378 2.0905
H -4.6468 -1.2842 0.7998
H -4.1438 -3.5216 2.0082
H -4.0475 -3.5001 0.2599
H -1.7950 -3.6349 2.2839
H -2.1914 -4.7816 1.0164
H -0.0781 -3.4661 0.6876
H -1.1754 -3.2745 -0.6792
H -0.9456 -0.5217 2.4006
H 1.2313 -0.6238 2.4666
H 1.2694 -2.3279 1.9919
H 1.2416 -1.8287 -0.1584
H 2.8940 0.8455 0.9758
H 2.8197 2.6025 1.2158

Frequencies (harmonic, cm-1): 29, 37, 52, 78, 102, 124, 140, 183, 196, 209, 222, 247, 256, 260, 290, 311, 328, 340, 371, 378, 384, 402, 407, 420, 467, 507, 519, 527, 539, 565, 605, 622, 654, 680, 698, 758, 770, 775, 794, 815, 832, 836, 845, 863, 870, 896, 905, 919, 928, 932, 936, 941, 952, 968, 978, 991, 1002, 1027, 1049, 1051, 1074, 1080, 1084, 1100, 1116, 1118, 1123, 1134, 1151, 1167, 1170, 1191, 1207, 1212, 1217, 1232, 1246, 1252, 1259, 1276, 1283, 1285, 1293, 1296, 1306, 1320, 1325, 1336, 1352, 1356, 1360, 1370, 1377, 1386, 1389, 1400, 1408, 1419, 1456, 1458, 1472, 1479, 1487, 1492, 1494, 1495, 1503, 1507, 1510, 1524, 1700, 2692, 2981, 3008, 3019, 3026, 3031, 3033, 3041, 3042, 3045, 3046, 3050, 3062, 3067, 3072, 3073, 3078, 3085, 3090, 3108, 3112, 3113, 3118, 3122, 3135, 3489, 3505
Zero-point energy: 264.9 kcal/mol
Entropy at 298.15 K (vibrations below 60 cm^-1 counted as 60): 585.9 J/(mol K)
Rotational constants (GHz): 0.799, 0.115, 0.109

**S[C@H]1CC[C@H](/C=N\[C@]23CC[C@@H]4CCCC[C@@]42NCN3)CS1, C16H27N3S2**

48
S[C@H]1CC[C@H](/C=N\[C@]23CC[C@@H]4CCCC[C@@]42NCN3)CS1 C16H27N3S2
S -3.0029 6.2094 -1.3438
C -3.0267 4.4249 -1.0587
C -2.0929 3.6636 -1.9860
C -2.1793 2.1524 -1.7915
C -1.7757 1.6988 -0.3859
C -1.9135 0.1991 -0.3063
N -1.0657 -0.7049 -0.0159
C 0.3045 -0.3452 0.3208
C 1.0750 0.1754 -0.9074
C 1.7596 -1.0570 -1.4794
C 2.2780 -1.7738 -0.2375
C 2.6865 -3.2280 -0.4613
C 2.6574 -3.9942 0.8557
C 1.2236 -4.0610 1.4072
C 0.3487 -2.9073 0.8950
C 1.1404 -1.6162 0.8017
N 1.6707 -1.2463 2.1265
C 1.5685 0.2084 2.1675
N 0.3534 0.6000 1.4499
C -2.6907 2.3187 0.6697
S -2.6456 4.1270 0.6843
H -1.7037 6.3674 -1.0589
H -4.0632 4.1349 -1.2490
H -1.0713 4.0053 -1.8041
H -2.3479 3.9187 -3.0161
H -1.5408 1.6607 -2.5283
H -3.2029 1.8185 -1.9946
H -0.7534 1.9996 -0.1672
H -2.9159 -0.1650 -0.5478
H 1.8227 0.8945 -0.5653
H 0.4216 0.6831 -1.6141
H 1.0253 -1.6883 -1.9882
H 2.5478 -0.8205 -2.1936
H 3.1414 -1.2239 0.1516
H 3.6778 -3.2690 -0.9153
H 1.9984 -3.6970 -1.1715
H 3.2990 -3.4768 1.5703
H 3.0594 -4.9996 0.7272
H 1.2535 -4.0538 2.4977
H 0.7538 -5.0026 1.1180
H -0.5285 -2.7686 1.5299
H -0.0423 -3.1386 -0.0961
H 1.0450 -1.6218 2.8319
H 1.5615 0.5829 3.1878
H 2.4256 0.6371 1.6463
H -0.4365 0.3745 2.0497
H -3.7215 1.9847 0.5249
H -2.3779 2.0198 1.6703

Frequencies (harmonic, cm-1): 27, 34, 39, 73, 94, 124, 136, 168, 175, 191, 209, 216, 229, 245, 251, 267, 308, 330, 356, 362, 380, 399, 415, 440, 463, 470, 492, 519, 545, 561, 567, 633, 654, 672, 685, 722, 760, 772, 773, 817, 836, 846, 861, 865, 879, 906, 916, 926, 940, 949, 952, 967, 973, 991, 1000, 1012, 1027, 1037, 1051, 1060, 1073, 1083, 1086, 1096, 1108, 1115, 1121, 1137, 1149, 1153, 1165, 1184, 1212, 1220, 1232, 1240, 1246, 1258, 1264, 1284, 1289, 1293, 1299, 1302, 1316, 1319, 1336, 1346, 1357, 1361, 1368, 1370, 1377, 1381, 1384, 1389, 1398, 1424, 1452, 1461, 1468, 1480, 1484, 1486, 1493, 1494, 1498, 1505, 1515, 1517, 1698, 2692, 3009, 3013, 3019, 3026, 3031, 3032, 3035, 3043, 3045, 3047, 3050, 3051, 3057, 3068, 3069, 3074, 3087, 3090, 3095, 3096, 3100, 3112, 3119, 3131, 3458, 3480
Zero-point energy: 264.4 kcal/mol
Entropy at 298.15 K (vibrations below 60 cm^-1 counted as 60): 596.6 J/(mol K)
Rotational constants (GHz): 0.775, 0.110, 0.107

**O=C(Br)CC(=O)c1ccc(F)cc1, C9H6BrFO2**

19
O=C(Br)CC(=O)c1ccc(F)cc1 C9H6BrFO2
O -1.2394 1.7040 2.6303
C -1.0616 0.5399 2.5156
Br 0.2972 -0.3708 3.5806
C -1.8015 -0.4051 1.6054
C -0.8898 -1.2085 0.6790
O -0.9012 -2.4182 0.7324
C -0.0275 -0.4738 -0.2812
C 0.9204 -1.2054 -1.0034
C 1.7501 -0.5762 -1.9148
C 1.6118 0.7919 -2.0957
F 2.4086 1.4050 -2.9779
C 0.6838 1.5464 -1.4029
C -0.1388 0.9025 -0.4868
H -2.3301 -1.1284 2.2229
H -2.5159 0.1855 1.0318
H 0.9913 -2.2694 -0.8315
H 2.4931 -1.1177 -2.4804
H 0.6144 2.6087 -1.5804
H -0.8648 1.4897 0.0571

Frequencies (harmonic, cm-1): 17, 43, 67, 97, 117, 189, 274, 322, 326, 364, 399, 422, 466, 494, 506, 557, 604, 641, 675, 715, 767, 836, 845, 865, 946, 974, 997, 1027, 1031, 1066, 1119, 1178, 1192, 1275, 1284, 1312, 1329, 1336, 1443, 1457, 1552, 1638, 1652, 1744, 1840, 3069, 3139, 3203, 3210, 3223, 3223
Zero-point energy: 81.6 kcal/mol
Entropy at 298.15 K (vibrations below 60 cm^-1 counted as 60): 459.1 J/(mol K)
Rotational constants (GHz): 1.069, 0.309, 0.293

**CC(=N)c1ccc(Cl)cc1, C8H8ClN**

18
CC(=N)c1ccc(Cl)cc1 C8H8ClN
C 1.1406 1.3805 1.8682
C 0.8037 -0.0205 1.4348
N 1.1101 -1.0664 2.1026
C 0.0719 -0.1973 0.1530
C -0.2533 -1.4855 -0.2850
C -0.9337 -1.6811 -1.4749
C -1.2959 -0.5770 -2.2403
Cl -2.1462 -0.8160 -3.7281
C -0.9868 0.7101 -1.8308
C -0.3027 0.8922 -0.6330
H 1.6709 1.3622 2.8171
H 1.7681 1.8753 1.1269
H 0.2369 1.9789 1.9848
H 1.6047 -0.8081 2.9536
H 0.0385 -2.3258 0.3271
H -1.1846 -2.6750 -1.8145
H -1.2768 1.5542 -2.4382
H -0.0654 1.8995 -0.3231

Frequencies (harmonic, cm-1): 48, 87, 181, 211, 258, 306, 322, 414, 452, 464, 522, 575, 627, 640, 721, 778, 830, 851, 901, 970, 977, 1002, 1033, 1073, 1076, 1120, 1125, 1189, 1207, 1310, 1325, 1387, 1410, 1441, 1486, 1496, 1532, 1612, 1643, 1678, 3041, 3112, 3137, 3200, 3206, 3216, 3220, 3467
Zero-point energy: 88.5 kcal/mol
Entropy at 298.15 K (vibrations below 60 cm^-1 counted as 60): 394.4 J/(mol K)
Rotational constants (GHz): 3.664, 0.562, 0.489

**O=S(=O)(c1ccncn1)[C@H]1CCCCCO1, C10H14N2O3S**

30
O=S(=O)(c1ccncn1)[C@H]1CCCCCO1 C10H14N2O3S
O -1.3242 1.5146 -1.1733
S -1.7068 0.3444 -0.4317
O -2.8378 -0.4336 -0.8412
C -1.9650 0.8772 1.2580
C -2.1022 2.2215 1.5480
C -2.3565 2.5190 2.8815
N -2.4431 1.5771 3.8214
C -2.2776 0.3192 3.4113
N -2.0479 -0.0897 2.1642
C -0.2783 -0.7550 -0.2590
C 0.0041 -1.3780 -1.6181
C 1.3379 -2.1269 -1.6515
C 2.5248 -1.2183 -1.9590
C 2.8392 -0.1887 -0.8808
C 1.6626 0.6761 -0.4691
O 0.7549 -0.0564 0.3646
H -2.0130 2.9741 0.7803
H -2.4893 3.5414 3.2093
H -2.3385 -0.4505 4.1679
H -0.6095 -1.5121 0.4521
H -0.0085 -0.6141 -2.3987
H -0.8244 -2.0533 -1.8281
H 1.2784 -2.8920 -2.4261
H 1.4959 -2.6492 -0.7044
H 2.3233 -0.7002 -2.9011
H 3.4109 -1.8325 -2.1270
H 3.2130 -0.6856 0.0171
H 3.6358 0.4691 -1.2366
H 2.0031 1.4998 0.1553
H 1.1388 1.1025 -1.3252

Frequencies (harmonic, cm-1): 33, 45, 60, 94, 139, 162, 193, 227, 232, 258, 294, 310, 334, 339, 363, 382, 443, 503, 505, 564, 577, 614, 675, 741, 758, 780, 799, 838, 859, 864, 879, 916, 984, 998, 1005, 1012, 1022, 1039, 1051, 1085, 1120, 1142, 1142, 1173, 1177, 1196, 1215, 1229, 1242, 1266, 1297, 1306, 1319, 1329, 1363, 1373, 1385, 1392, 1404, 1407, 1415, 1417, 1477, 1487, 1492, 1498, 1500, 1525, 1600, 1610, 3022, 3033, 3034, 3048, 3062, 3074, 3083, 3087, 3089, 3109, 3118, 3186, 3202, 3231
Zero-point energy: 152.8 kcal/mol
Entropy at 298.15 K (vibrations below 60 cm^-1 counted as 60): 499.3 J/(mol K)
Rotational constants (GHz): 0.979, 0.313, 0.288

**C=CCC(=O)O[C@H](C=C)B(O)O, C7H11BO4**

23
C=CCC(=O)O[C@H](C=C)B(O)O C7H11BO4
C 2.9702 0.0407 -2.1205
C 2.1810 0.5768 -1.1922
C 2.3045 0.2733 0.2721
C 1.0865 -0.4391 0.8095
O 1.0923 -1.5062 1.3572
O -0.0290 0.2975 0.5995
C -1.2810 -0.3064 0.9920
C -1.8476 -1.1563 -0.1042
C -1.3146 -1.3158 -1.3126
B -2.2661 0.8764 1.3848
O -1.8723 2.1743 1.3451
O -3.5251 0.5491 1.7681
H 3.7578 -0.6522 -1.8566
H 2.8471 0.2822 -3.1659
H 1.3937 1.2620 -1.4811
H 3.1653 -0.3599 0.4689
H 2.4165 1.2017 0.8366
H -1.0986 -0.9401 1.8638
H -2.7810 -1.6429 0.1515
H -1.7986 -1.9419 -2.0469
H -0.3861 -0.8397 -1.5951
H -0.9624 2.2447 1.0458
H -4.0525 1.3219 1.9803

Frequencies (harmonic, cm-1): 29, 45, 54, 63, 96, 103, 124, 185, 220, 287, 302, 350, 406, 440, 478, 521, 572, 590, 599, 632, 637, 691, 756, 860, 904, 932, 944, 948, 964, 978, 1011, 1020, 1022, 1026, 1049, 1116, 1135, 1208, 1229, 1282, 1313, 1317, 1328, 1349, 1403, 1453, 1457, 1461, 1477, 1693, 1694, 1812, 3048, 3050, 3135, 3148, 3156, 3173, 3174, 3243, 3248, 3843, 3860
Zero-point energy: 113.9 kcal/mol
Entropy at 298.15 K (vibrations below 60 cm^-1 counted as 60): 485.2 J/(mol K)
Rotational constants (GHz): 1.513, 0.523, 0.495